**Conformers, computed (gas phase, atoms numbered as in the SMILES, hydrogens last, machine-learned potential, ±0.1 kcal/mol)**

FC(F)(F)Oc1cccc(Oc2ccccc2)c1:

conformer: shape | ΔE (kcal/mol)
1: F1-C2-O5-C6 60°; C2-O5-C6-C7 91°; C9-C10-O11-C12 -156°; C10-O11-C12-C13 50° | 0.00
2: F1-C2-O5-C6 -65°; C2-O5-C6-C7 -101°; C9-C10-O11-C12 155°; C10-O11-C12-C13 -48° | 0.06
3: F1-C2-O5-C6 -180°; C2-O5-C6-C7 -89°; C9-C10-O11-C12 -37°; C10-O11-C12-C13 141° | 0.37
4: F1-C2-O5-C6 -179°; C2-O5-C6-C7 -3°; C9-C10-O11-C12 35°; C10-O11-C12-C13 46° | 0.58
5: F1-C2-O5-C6 60°; C2-O5-C6-C7 -179°; C9-C10-O11-C12 37°; C10-O11-C12-C13 42° | 0.64

COC[C@@H]1C=C1C(=O)OC:

1: C1-O2-C3-C4 -177°; O2-C3-C4-C5 -83°; C5-C6-C7-O8 -178°; C6-C7-O9-C10 179° | 0.00
2: C1-O2-C3-C4 -71°; O2-C3-C4-C5 161°; C5-C6-C7-O8 171°; C6-C7-O9-C10 179° | 0.00
3: C1-O2-C3-C4 178°; O2-C3-C4-C5 28°; C5-C6-C7-O8 -171°; C6-C7-O9-C10 -179° | 0.23
4: C1-O2-C3-C4 178°; O2-C3-C4-C5 27°; C5-C6-C7-O8 9°; C6-C7-O9-C10 179° | 0.34
5: C1-O2-C3-C4 -70°; O2-C3-C4-C5 167°; C5-C6-C7-O8 -6°; C6-C7-O9-C10 180° | 0.48

N=CCCF:

1: N1-C2-C3-C4 0°; C2-C3-C4-F5 -180° | 0.00
2: N1-C2-C3-C4 134°; C2-C3-C4-F5 -62° | 1.17
3: N1-C2-C3-C4 -7°; C2-C3-C4-F5 67° | 1.81
4: N1-C2-C3-C4 122°; C2-C3-C4-F5 64° | 1.99